Reaction thermochemistry, calculated (isolated molecules, 298.15 K, ±0.6 kcal/mol)

reaction,ΔH (kcal/mol),Gibbs energy of reaction (kcal/mol),log10 K
NC(CC(=O)O)C(=O)O + CN (methylamine) ⇌ CNC(=O)C(N)CC(=O)O + O (water),-9.5,-8.8,6.4
NC(CC(=O)O)C(=O)O ⇌ CC(N)C(=O)O (alanine) + O=C=O (carbon dioxide),-6.1,-17.5,12.8
NC(CC(=O)O)C(=O)O + ClCl (chlorine) ⇌ NC(Cl)(CC(=O)O)C(=O)O + Cl (hydrogen chloride),-30.6,-29.7,21.8
NC(CC(=O)O)C(=O)O + C (methane) ⇌ CC(=O)O (acetic acid) + NCCC(=O)O,3.8,0.7,-0.5
NC(CC(=O)O)C(F)(F)F + C (methane) ⇌ CCC(N)C(F)(F)F + O=CO (formic acid),8.7,6.6,-4.8
NC(CC(=O)O)C(F)(F)F + ClCl (chlorine) ⇌ NC(C(Cl)C(=O)O)C(F)(F)F + Cl (hydrogen chloride),-22.3,-21.4,15.7
NC(CC(=O)O)C(F)(F)F + C (methane) ⇌ CC(N)CC(=O)O + FC(F)F (fluoroform),7.0,5.2,-3.8
NC(CC(=O)O)C(F)(F)F + CO (methanol) ⇌ COC(=O)CC(N)C(F)(F)F + O (water),-5.0,-3.9,2.9